Bonds broken and formed (computed, gas phase, 298.15 K, bond dissociation enthalpies in kcal/mol, from a machine-learned potential, ±0.5 kcal/mol)

NC(Br)Cc1cccs1 + hydrogen sulfide, S -> NS + BrCCc1cccs1: ΔH 16.3 kcal/mol
  broken: N-C in NC(Br)Cc1cccs1 91.6, S-H in hydrogen sulfide, S 90.9
  formed: N-S in NS 66.6, C-H in BrCCc1cccs1 99.6

NCC(Br)OC(F)(F)F + hydrogen fluoride, F -> NF + CC(Br)OC(F)(F)F: ΔH 51.5 kcal/mol
  broken: N-C in NCC(Br)OC(F)(F)F 86.5, F-H in hydrogen fluoride, F 136.3
  formed: N-F in NF 69.7, C-H in CC(Br)OC(F)(F)F 101.6

NCCC(Br)C(=O)O + water, O -> O=C(O)C(Br)CCO + ammonia, N: ΔH 3.3 kcal/mol
  broken: C-N in NCCC(Br)C(=O)O 86.7, O-H in water, O 118.6
  formed: C-O in O=C(O)C(Br)CCO 94.8, N-H in ammonia, N 107.2

NCCC(Br)C1CCC1 + chlorine, ClCl -> NCCC(Br)C1CCC1Cl + hydrogen chloride, Cl: ΔH -31.3 kcal/mol
  broken: C-H in NCCC(Br)C1CCC1 100.5, Cl-Cl in chlorine, ClCl 57.8
  formed: C-Cl in NCCC(Br)C1CCC1Cl 86.6, H-Cl in hydrogen chloride, Cl 103.0